# Conformers of CC[N@]1C[C@H]1CC(C)=O (calculated, gas phase, atoms numbered as in the SMILES, hydrogens last, ±0.1 kcal/mol)

conformer: shape, relative energy (kcal/mol)
1: C1-C2-N3-C4 155°; C4-C5-C6-C7 146°; C5-C6-C7-C8 -95°, 0.00
2: C1-C2-N3-C4 -88°; C4-C5-C6-C7 151°; C5-C6-C7-C8 -166°, 0.35
3: C1-C2-N3-C4 -87°; C4-C5-C6-C7 149°; C5-C6-C7-C8 -85°, 0.46
4: C1-C2-N3-C4 154°; C4-C5-C6-C7 -89°; C5-C6-C7-C8 176°, 1.14
5: C1-C2-N3-C4 -87°; C4-C5-C6-C7 -92°; C5-C6-C7-C8 175°, 1.23